Calculated conformers (isolated molecules, atoms numbered as in the SMILES, hydrogens last, ±0.1 kcal/mol):

**CS[C@H]1C[C@](C=O)(OC(F)(F)F)CC[C@@H]1/N=C\c1c[nH]cn1**

| conformer | shape | energy above the lowest (kcal/mol) |
| --- | --- | --- |
| 1 | C1-S2-C3-C4 149°; C4-C5-C6-O7 36°; C4-C5-O8-C9 53°; C5-O8-C9-F10 -81°; C14-C15-N16-C17 89°; S2 on C3 equatorial; C6 on C5 equatorial; O8 on C5 axial; N16 on C15 equatorial | 0.00 |
| 2 | C1-S2-C3-C4 -74°; C4-C5-C6-O7 89°; C4-C5-O8-C9 -175°; C5-O8-C9-F10 -159°; C14-C15-N16-C17 98°; S2 on C3 equatorial; C6 on C5 equatorial; O8 on C5 axial; N16 on C15 equatorial | 0.76 |
| 3 | C1-S2-C3-C4 76°; C4-C5-C6-O7 130°; C4-C5-O8-C9 -166°; C5-O8-C9-F10 -47°; C14-C15-N16-C17 89°; S2 on C3 axial; C6 on C5 axial; O8 on C5 equatorial; N16 on C15 axial | 1.94 |
| 4 | C1-S2-C3-C4 175°; C4-C5-C6-O7 151°; C4-C5-O8-C9 46°; C5-O8-C9-F10 45°; C14-C15-N16-C17 87°; S2 on C3 axial; C6 on C5 axial; O8 on C5 equatorial; N16 on C15 axial | 3.20 |
| 5 | C1-S2-C3-C4 57°; C4-C5-C6-O7 -4°; C4-C5-O8-C9 49°; C5-O8-C9-F10 44°; C14-C15-N16-C17 89°; S2 on C3 axial; C6 on C5 axial; O8 on C5 equatorial; N16 on C15 axial | 4.61 |

**CP(C)[C@H]1CCS[C@H]2SC[C@H](S[C@H](C=O)Oc3cccnn3)[C@H]2C1**

| conformer | shape | energy above the lowest (kcal/mol) |
| --- | --- | --- |
| 1 | C1-P2-C4-C5 171°; C10-C11-S12-C13 -83°; C11-S12-C13-C14 -166°; S12-C13-C14-O15 -125°; S12-C13-O16-C17 -157° | 0.00 |
| 2 | C1-P2-C4-C5 166°; C10-C11-S12-C13 150°; C11-S12-C13-C14 -70°; S12-C13-C14-O15 94°; S12-C13-O16-C17 -83° | 0.07 |
| 3 | C1-P2-C4-C5 161°; C10-C11-S12-C13 -60°; C11-S12-C13-C14 -102°; S12-C13-C14-O15 101°; S12-C13-O16-C17 -80° | 0.48 |
| 4 | C1-P2-C4-C5 166°; C10-C11-S12-C13 -62°; C11-S12-C13-C14 -147°; S12-C13-C14-O15 -111°; S12-C13-O16-C17 -168° | 0.60 |
| 5 | C1-P2-C4-C5 167°; C10-C11-S12-C13 83°; C11-S12-C13-C14 56°; S12-C13-C14-O15 32°; S12-C13-O16-C17 -151° | 2.40 |